Calculated positions (Å), relaxed positions (Å), forces (eV/Å, ±0.009) and work on the way back, half of force times distance (eV), distorted molecules. Atoms in the order of the SMILES, hydrogens last

# C1=C[C@H]([C@@H]2CO2)[C@@H](C2CCC2)CC1

Positions:
C1 1.37 0.38 2.83
C2 0.79 1.34 2.09
C3 0.31 1.13 0.69
C4 -1.00 1.84 0.50
C5 -1.27 2.70 -0.64
O6 -0.98 3.23 0.63
C7 0.23 -0.35 0.31
C8 0.04 -0.60 -1.14
C9 -0.13 -2.08 -1.69
C10 -1.10 -1.56 -2.71
C11 -1.29 -0.31 -1.87
C12 1.44 -1.06 0.84
C13 1.57 -1.01 2.32
H14 1.62 0.63 3.88
H15 0.70 2.31 2.48
H16 1.03 1.63 0.00
H17 -1.82 1.38 1.07
H18 -0.58 2.80 -1.45
H19 -2.33 2.82 -0.87
H20 -0.67 -0.74 0.84
H21 0.83 -0.14 -1.73
H22 -0.62 -2.66 -0.82
H23 0.73 -2.62 -1.96
H24 -1.99 -2.19 -2.88
H25 -0.57 -1.35 -3.64
H26 -2.13 -0.35 -1.19
H27 -1.39 0.63 -2.39
H28 1.43 -2.13 0.54
H29 2.35 -0.62 0.39
H30 0.82 -1.72 2.77
H31 2.56 -1.40 2.69

Relaxed positions:
C1 1.34 0.37 2.85
C2 0.81 1.34 2.10
C3 0.33 1.13 0.68
C4 -0.99 1.84 0.53
C5 -1.30 2.69 -0.62
O6 -0.94 3.27 0.64
C7 0.23 -0.35 0.32
C8 0.04 -0.60 -1.16
C9 -0.13 -2.07 -1.63
C10 -1.12 -1.57 -2.70
C11 -1.31 -0.29 -1.86
C12 1.47 -1.08 0.83
C13 1.57 -1.02 2.35
H14 1.63 0.60 3.87
H15 0.69 2.33 2.50
H16 1.03 1.62 0.00
H17 -1.83 1.40 1.07
H18 -0.56 2.80 -1.40
H19 -2.33 2.85 -0.92
H20 -0.65 -0.77 0.85
H21 0.86 -0.13 -1.72
H22 -0.64 -2.65 -0.86
H23 0.76 -2.61 -1.96
H24 -2.00 -2.18 -2.90
H25 -0.62 -1.36 -3.64
H26 -2.14 -0.39 -1.16
H27 -1.40 0.65 -2.40
H28 1.45 -2.12 0.50
H29 2.35 -0.62 0.39
H30 0.83 -1.70 2.80
H31 2.55 -1.38 2.68

Forces:
C1 -0.36 0.40 1.13
C2 0.47 -1.34 -0.46
C3 0.63 0.52 -0.79
C4 -0.38 -1.21 0.70
C5 -1.87 -0.52 0.50
O6 0.78 1.22 0.29
C7 -0.93 0.21 0.81
C8 -0.02 -0.90 -1.45
C9 -0.81 0.21 3.45
C10 -0.72 -0.46 -0.47
C11 -0.31 0.65 0.08
C12 1.16 -1.22 -1.06
C13 0.15 -0.65 1.79
H14 -0.01 -0.35 -0.91
H15 -0.22 1.22 0.53
H16 -0.19 -0.22 0.32
H17 0.18 0.18 -0.57
H18 0.73 0.24 -0.38
H19 0.18 0.04 -0.43
H20 0.27 -0.06 -0.15
H21 0.39 0.23 0.06
H22 0.40 0.69 -1.48
H23 1.13 -0.62 -0.57
H24 0.34 0.33 -0.24
H25 -0.28 -0.03 -0.03
H26 -0.26 -0.32 0.24
H27 0.12 0.22 -0.19
H28 -0.06 0.64 -0.06
H29 -0.26 -0.06 -0.01
H30 0.42 0.64 -0.14
H31 -0.67 0.29 -0.53

Work:
C1 0.01
C2 0.00
C3 0.01
C4 0.01
C5 0.04
O6 0.04
C7 0.00
C8 0.01
C9 0.10
C10 0.01
C11 0.01
C12 0.03
C13 0.03
H14 0.01
H15 0.02
H16 0.00
H17 0.00
H18 0.00
H19 0.01
H20 0.00
H21 0.01
H22 0.03
H23 0.01
H24 0.00
H25 0.01
H26 0.01
H27 0.00
H28 0.00
H29 0.00
H30 0.01
H31 0.01

Sum of the work: 0.45 eV. Energy above the relaxed shape: 0.46 eV

# C=C/C=C(\Oc1ccccc1)C(C)=O

Positions:
C1 0.82 -3.00 -2.95
C2 0.78 -2.20 -1.87
C3 1.16 -0.81 -1.92
C4 1.14 0.01 -0.86
O5 0.85 -0.47 0.40
C6 -0.35 -0.09 0.95
C7 -0.43 -0.33 2.37
C8 -1.68 0.05 2.95
C9 -2.73 0.61 2.22
C10 -2.58 0.81 0.85
C11 -1.39 0.46 0.21
C12 1.57 1.44 -0.96
C13 1.80 2.18 0.33
O14 1.73 1.96 -2.05
H15 1.15 -2.62 -3.91
H16 0.53 -4.03 -2.90
H17 0.45 -2.60 -0.92
H18 1.48 -0.38 -2.86
H19 0.33 -0.73 2.87
H20 -1.79 -0.12 4.01
H21 -3.65 0.88 2.71
H22 -3.38 1.23 0.28
H23 -1.28 0.61 -0.86
H24 2.24 3.15 0.10
H25 2.45 1.61 0.99
H26 0.86 2.33 0.86

Relaxed positions:
C1 0.82 -3.00 -2.95
C2 0.78 -2.20 -1.87
C3 1.16 -0.81 -1.92
C4 1.14 0.01 -0.86
O5 0.85 -0.47 0.40
C6 -0.35 -0.09 0.95
C7 -0.49 -0.30 2.32
C8 -1.68 0.05 2.95
C9 -2.73 0.61 2.22
C10 -2.58 0.81 0.85
C11 -1.39 0.46 0.21
C12 1.57 1.44 -0.96
C13 1.80 2.18 0.33
O14 1.73 1.96 -2.05
H15 1.15 -2.62 -3.91
H16 0.53 -4.03 -2.90
H17 0.45 -2.60 -0.92
H18 1.48 -0.38 -2.86
H19 0.33 -0.73 2.87
H20 -1.79 -0.12 4.01
H21 -3.65 0.88 2.71
H22 -3.38 1.23 0.28
H23 -1.28 0.61 -0.86
H24 2.24 3.15 0.10
H25 2.45 1.61 0.99
H26 0.86 2.33 0.86

Forces:
C1 0.01 0.01 -0.03
C2 -0.01 0.00 0.01
C3 0.00 0.01 0.01
C4 0.03 -0.03 0.01
O5 0.04 0.07 -0.29
C6 0.67 -0.58 1.56
C7 -5.53 2.84 -3.52
C8 1.65 -0.65 0.04
C9 0.32 -0.12 -0.09
C10 -0.04 0.02 0.01
C11 0.03 -0.05 0.24
C12 0.00 -0.01 -0.02
C13 -0.01 0.03 0.02
O14 0.00 0.00 -0.01
H15 -0.01 0.00 0.01
H16 0.00 -0.01 0.00
H17 0.01 0.00 0.00
H18 0.00 0.00 -0.01
H19 2.92 -1.52 1.96
H20 -0.14 0.05 0.05
H21 0.03 -0.01 0.03
H22 0.00 0.00 -0.01
H23 0.04 -0.02 0.03
H24 0.00 -0.01 0.00
H25 0.01 0.00 0.00
H26 0.00 -0.01 0.00

Work:
C1 0.00
C2 0.00
C3 0.00
C4 0.00
O5 0.00
C6 0.00
C7 0.30
C8 0.00
C9 0.00
C10 0.00
C11 0.00
C12 0.00
C13 0.00
O14 0.00
H15 0.00
H16 0.00
H17 0.00
H18 0.00
H19 0.00
H20 0.00
H21 0.00
H22 0.00
H23 0.00
H24 0.00
H25 0.00
H26 0.00

Sum of the work: 0.30 eV. Energy above the relaxed shape: 0.30 eV

# N#CCc1ccc(N)s1

Positions:
N1 2.14 -2.84 -1.82
C2 2.04 -2.14 -0.91
C3 1.90 -1.24 0.24
C4 0.64 -0.43 0.15
C5 -0.30 -0.42 -0.83
C6 -1.35 0.52 -0.59
C7 -1.19 1.20 0.58
N8 -2.04 2.12 1.19
S9 0.17 0.91 1.66
H10 1.92 -1.84 1.15
H11 2.78 -0.59 0.27
H12 -0.25 -1.05 -1.70
H13 -2.19 0.68 -1.26
H14 -1.56 2.93 1.56
H15 -2.78 2.42 0.57

Relaxed positions:
N1 2.14 -2.84 -1.82
C2 2.04 -2.14 -0.91
C3 1.90 -1.24 0.24
C4 0.64 -0.43 0.15
C5 -0.30 -0.42 -0.83
C6 -1.35 0.52 -0.59
C7 -1.19 1.20 0.58
N8 -2.04 2.12 1.19
S9 0.24 0.69 1.41
H10 1.92 -1.84 1.15
H11 2.78 -0.59 0.27
H12 -0.25 -1.05 -1.70
H13 -2.19 0.68 -1.26
H14 -1.56 2.93 1.56
H15 -2.78 2.42 0.57

Forces:
N1 -0.01 -0.01 -0.02
C2 -0.03 0.03 -0.01
C3 -0.04 0.22 0.27
C4 -0.08 0.88 1.24
C5 0.63 0.42 1.29
C6 0.06 0.37 0.65
C7 -0.40 0.88 0.97
N8 -0.74 0.20 -0.59
S9 0.63 -3.06 -3.96
H10 0.00 0.00 0.01
H11 0.00 0.00 0.01
H12 0.10 -0.06 0.03
H13 -0.01 0.06 0.07
H14 -0.01 -0.02 -0.02
H15 -0.12 0.10 0.05

Work:
N1 0.00
C2 0.00
C3 0.00
C4 0.00
C5 0.00
C6 0.00
C7 0.00
N8 0.00
S9 0.85
H10 0.00
H11 0.00
H12 0.00
H13 0.00
H14 0.00
H15 0.00

Sum of the work: 0.85 eV. Energy above the relaxed shape: 1.08 eV

# C=C[C@H](CC)O/C=C/CC(=O)O

Positions:
C1 -1.71 -0.86 1.77
C2 -0.60 -0.21 1.90
C3 0.69 -0.51 1.16
C4 1.78 -0.97 2.13
C5 3.01 -1.37 1.39
O6 1.21 0.64 0.49
C7 0.64 1.03 -0.62
C8 -0.40 0.50 -1.28
C9 -0.91 1.06 -2.55
C10 -2.38 1.20 -2.60
O11 -3.19 0.75 -1.85
O12 -2.72 2.04 -3.65
H13 -1.76 -1.69 1.06
H14 -2.61 -0.62 2.30
H15 -0.55 0.68 2.52
H16 0.48 -1.28 0.41
H17 1.96 -0.16 2.84
H18 1.41 -1.82 2.64
H19 3.46 -0.54 0.83
H20 3.81 -1.72 2.13
H21 2.90 -2.18 0.70
H22 1.12 1.91 -1.01
H23 -0.92 -0.37 -0.91
H24 -0.70 0.36 -3.43
H25 -0.38 1.97 -2.86
H26 -3.71 2.12 -3.61

Relaxed positions:
C1 -1.71 -0.87 1.75
C2 -0.58 -0.18 1.88
C3 0.69 -0.51 1.16
C4 1.78 -0.97 2.12
C5 3.06 -1.37 1.40
O6 1.21 0.65 0.51
C7 0.62 1.04 -0.65
C8 -0.40 0.47 -1.30
C9 -0.89 1.04 -2.59
C10 -2.38 1.25 -2.60
O11 -3.17 0.76 -1.84
O12 -2.76 2.04 -3.63
H13 -1.78 -1.71 1.07
H14 -2.59 -0.61 2.32
H15 -0.52 0.67 2.56
H16 0.51 -1.29 0.42
H17 1.98 -0.16 2.82
H18 1.38 -1.80 2.70
H19 3.47 -0.54 0.84
H20 3.82 -1.71 2.11
H21 2.87 -2.19 0.71
H22 1.11 1.93 -1.03
H23 -0.92 -0.38 -0.90
H24 -0.68 0.36 -3.43
H25 -0.40 1.98 -2.83
H26 -3.72 2.10 -3.59

Forces:
C1 -1.58 -1.57 -0.72
C2 2.55 1.63 -0.30
C3 -0.67 0.01 0.53
C4 -0.59 0.41 -1.00
C5 2.55 0.39 1.26
O6 0.74 -0.73 1.94
C7 -1.14 0.73 -2.02
C8 0.14 -0.37 0.53
C9 0.94 -1.30 -1.61
C10 -0.22 1.82 -0.53
O11 -0.21 -0.39 0.04
O12 -1.55 -0.53 0.61
H13 -0.15 0.00 0.17
H14 -0.24 0.09 0.17
H15 0.02 0.08 0.31
H16 0.21 -0.12 0.04
H17 0.09 -0.04 0.00
H18 -0.44 -0.59 0.66
H19 -0.16 -0.14 0.14
H20 -0.91 0.46 -0.91
H21 -0.51 -0.61 -0.48
H22 0.10 0.14 -0.05
H23 -0.01 0.00 0.07
H24 -0.10 0.62 1.04
H25 -0.32 0.18 0.19
H26 1.47 -0.17 -0.09

Work:
C1 0.02
C2 0.05
C3 0.00
C4 0.00
C5 0.07
O6 0.02
C7 0.05
C8 0.00
C9 0.05
C10 0.05
O11 0.00
O12 0.04
H13 0.00
H14 0.00
H15 0.01
H16 0.00
H17 0.00
H18 0.02
H19 0.00
H20 0.01
H21 0.01
H22 0.00
H23 0.00
H24 0.00
H25 0.01
H26 -0.01

Sum of the work: 0.39 eV. Energy above the relaxed shape: 0.39 eV